**Enthalpies of isomers (calculated, isolated molecules, 298.15 K)**

C11H12O2 (±0.01 eV):

| isomer | enthalpy above the lowest of these (eV) |
| --- | --- |
| CC/C=C/c1cccc(C(=O)O)c1 | 0.000 |
| CC/C=C\c1cccc(C(=O)O)c1 | 0.079 |

C14H14F2N3O2P (±0.014 eV):

| isomer | enthalpy above the lowest of these (eV) |
| --- | --- |
| CP(C)c1cncc(/C=C\c2cc(C(F)(F)/C=N/O)on2)c1 | 0.000 |
| CP(C)c1cncc(/C=C/c2cc(C(F)(F)/C=N/O)on2)c1 | 0.130 |
| CP(C)c1cncc(/C=C/c2cc(C(F)(F)/C=N\O)on2)c1 | 0.170 |
| CP(C)c1cncc(/C=C\c2cc(C(F)(F)/C=N\O)on2)c1 | 0.179 |

C13H8N6O2 (±0.013 eV):

| isomer | enthalpy above the lowest of these (eV) |
| --- | --- |
| O=C(O)c1nncnc1/C=N\c1ccc2cccnc2n1 | 0.000 |
| O=C(O)c1nncnc1/C=N/c1ccc2cccnc2n1 | 0.017 |

C8H14O2 (±0.009 eV):

| isomer | enthalpy above the lowest of these (eV) |
| --- | --- |
| CC(C)(C)CO/C=C/C=O | 0.000 |
| CC(C)(C)CO/C=C\C=O | 0.154 |

C9H16BrNO (±0.01 eV):

| isomer | enthalpy above the lowest of these (eV) |
| --- | --- |
| CC(=O)[C@]1(Br)CCC[C@H](N)[C@H]1C | 0.000 |
| CC(=O)[C@]1(Br)CCC[C@H](N)[C@@H]1C | 0.032 |
| CC(=O)[C@]1(Br)CCC[C@@H](N)[C@H]1C | 0.054 |
| CC(=O)[C@]1(Br)CCC[C@@H](N)[C@@H]1C | 0.063 |

C10H13F2N3O3 (±0.03 eV):

| isomer | enthalpy above the lowest of these (eV) |
| --- | --- |
| O=C(N[C@H]1C[C@@H](C(F)F)CCO1)Oc1cc[nH]n1 | 0.000 |
| COC(=O)[C@](N)(CO)/C(=C/c1c[nH]cn1)C(F)F | 0.313 |
| COC(=O)c1nnc(N(O)C(C)(C)C)c(F)c1F | 3.081 |

C12H18 (±0.01 eV):

| isomer | enthalpy above the lowest of these (eV) |
| --- | --- |
| C#C[C@H]1CCC[C@H]2CCCC[C@@H]21 | 0.000 |
| C#C[C@H]1CCC[C@@H]2CCCC[C@H]21 | 0.013 |
| C#C[C@H]1CCC[C@H]2CCCC[C@H]21 | 0.125 |
| C#C[C@H]1CCC[C@@H]2CCCC[C@@H]21 | 0.367 |

C8H13BrO2 (±0.009 eV):

| isomer | enthalpy above the lowest of these (eV) |
| --- | --- |
| COC(=O)[C@@H]1CC[C@@H](Br)CC1 | 0.000 |
| COC(=O)[C@@H]1CC[C@H](Br)CC1 | 0.018 |